Bonds broken and formed (computed, isolated molecules, 298.15 K, bond dissociation enthalpies in kcal/mol, ±0.5 kcal/mol)

CP(C)CC(=N)C(F)F + Cl → CP(C)CCl + N=CC(F)F
Broken: C-C in CP(C)CC(=N)C(F)F 87.7, Cl-H in Cl 103.0
Formed: C-Cl in CP(C)CCl 79.6, C-H in N=CC(F)F 97.6
ΔH = 190.7 - 177.2 = 13.5 kcal/mol